# Reaction enthalpies from bond strengths (computed, isolated molecules, 298.15 K, bond dissociation enthalpies in kJ/mol, ±2 kJ/mol)

COC(=O)CCCCN(C)C + hydrogen peroxide (OO) -> CN(C)CCCCC(=O)OO + methanol (CO); broken O-C in COC(=O)CCCCN(C)C 366, O-O in hydrogen peroxide (OO) 210; formed O-O in CN(C)CCCCC(=O)OO 191, C-O in methanol (CO) 384; ΔH 576 - 575 = 1 kJ/mol